Bond dissociation enthalpy by substituent (calculated, isolated molecules, 298.15 K, ±1.8 kJ/mol)

substituent: molecule | product | bond dissociation enthalpy (kJ/mol)
vinyl: C=CC(F)Cl | C=C[CH]F + [Cl] | 292
4-nitrophenyl: O=[N+]([O-])c1ccc(C(F)Cl)cc1 | O=[N+]([O-])c1ccc([CH]F)cc1 + [Cl] | 296
4-aminophenyl: Nc1ccc(C(F)Cl)cc1 | Nc1ccc([CH]F)cc1 + [Cl] | 306
carboxy: O=C(O)C(F)Cl | O=C(O)[CH]F + [Cl] | 311
carbamoyl: NC(=O)C(F)Cl | NC(=O)[CH]F + [Cl] | 321
mercapto: FC(S)Cl | F[CH]S + [Cl] | 330
acetamido: CC(=O)NC(F)Cl | CC(=O)N[CH]F + [Cl] | 347
chloromethyl: FC(Cl)CCl | F[CH]CCl + [Cl] | 348
phenoxy: FC(Cl)Oc1ccccc1 | F[CH]Oc1ccccc1 + [Cl] | 350
amino: NC(F)Cl | N[CH]F + [Cl] | 352
dimethylamino: CN(C)C(F)Cl | CN(C)[CH]F + [Cl] | 354
carboxymethyl: O=C(O)CC(F)Cl | O=C(O)C[CH]F + [Cl] | 357